**Computed tautomers (isolated molecules, 298.15 K, ±1.5 to 3 kJ/mol)**

tautomer A: tautomer B | ΔH (A to B) (kJ/mol) | ΔG (A to B) (kJ/mol) | B at equilibrium (%)
COC(=O)c1ccc2nc(C3CC3)[nH]c2c1: COC(=O)c1ccc2[nH]c(C3CC3)nc2c1 | 1.1 | 0.3 | 47
COC(=O)c1ccc2nc(C3CC3)[nH]c2c1: COC(=O)C1C=CC2=NC(C3CC3)=NC2=C1 | 151.8 | 150.0 | <1
COC(=O)c1ccc2nc(C3CC3)[nH]c2c1: COC(O)=c1ccc2c(c1)N=C(C1CC1)N=2 | 173.8 | 173.3 | <1
CCNC(=O)OCS: CCN=C(O)OCS | 81.1 | 81.9 | <1
CC(=O)c1nccc(-c2ccccc2)n1: C=C(O)c1nccc(-c2ccccc2)n1 | 16.2 | 19.6 | <1
CCC(C#N)NC(=O)c1ccccc1: CCC(C#N)N=C(O)c1ccccc1 | 54.6 | 55.6 | <1
C[Si](C)(C)C(C=O)C=Cc1ccc([N+](=O)[O-])cc1: C[Si](C)(C)C(C=Cc1ccc([N+](=O)[O-])cc1)=CO | 24.3 | 25.6 | <1
CS(=O)C(CC=O)CC1CO1: CS(=O)C(C=CO)CC1CO1 | 17.4 | 19.9 | <1
O=NC(CF)OC(F)(F)F: ON=C(CF)OC(F)(F)F | -58.6 | -56.7 | >99
CCc1cnc(O)cn1: C=CC1=CNC(=O)CN1 | 60.3 | 60.2 | <1
CCc1cnc(O)cn1: C=CC1=CNC(O)=CN1 | 170.2 | 170.0 | <1
CCc1cnc(O)cn1: CCc1c[nH]c(=O)cn1 | 8.2 | 8.0 | 4
CCc1cnc(O)cn1: C=CC1=CN=C(O)CN1 | 103.9 | 104.6 | <1